# Computed isomers (gas phase, 298.15 K)

## C11H11BN2O2S (±0.3 kcal/mol)

isomer                        enthalpy above the lowest of these (kcal/mol)
N/C(=N/c1ccccc1)c1ccsc1B(O)O  8.5
N/C(=N\c1ccccc1)c1ccsc1B(O)O  0.0

## C8H13NO3S (±0.6 kcal/mol)

isomer                                        enthalpy above the lowest of these (kcal/mol)
C=C[C@H](C[C@H](C=C)[N+](=O)[O-])[S@@](C)=O   118.6
C=C[C@@H](N/C=C\[C@@H]1CO1)S(C)(=O)=O         80.4
C=C[C@@H]1[C@@H]2COC[C@@H]2[C@@H]1S(N)(=O)=O  57.6
C#CCCC(=O)N(C)CS(C)(=O)=O                     57.6
CC(C)(C)c1cc(S(C)(=O)=O)on1                   57.1
C=C[C@@H](OC/C=C/C(N)=O)[S@](C)=O             57.0
CC(C)(CS(C)(=O)=O)c1ccon1                     51.8
CC(=O)CCSC(=O)CNC(C)=O                        0.0

## C12H15NOS (±0.2 kcal/mol)

isomer                          enthalpy above the lowest of these (kcal/mol)
C=Cc1cc2c(s1)CCCC[C@@H]2/C=N/O  0.1
C=Cc1cc2c(s1)CCCC[C@@H]2/C=N\O  0.0